Electron affinities of radicals (computed, isolated molecules, 298.15 K, ±0.5 kcal/mol):

radical,anion,electron affinity (kcal/mol)
CC([NH])(C#N)CO,CC([NH-])(C#N)CO,51.7
CC(N)(C#N)C[O],CC(N)(C#N)C[O-],63.2
CC([NH])(C#N)COc1ccccc1,CC([NH-])(C#N)COc1ccccc1,46.6
CC([NH])(C#N)Cc1ccccc1,CC([NH-])(C#N)Cc1ccccc1,42.5
CC([NH])(C#N)Cc1ccncc1,CC([NH-])(C#N)Cc1ccncc1,47.6
CC([NH])(C#N)c1ccc(C#N)cc1,CC([NH-])(C#N)c1ccc(C#N)cc1,53.8
CC([NH])(C#N)c1ccc(C(F)(F)F)cc1,CC([NH-])(C#N)c1ccc(C(F)(F)F)cc1,51.2
CC([NH])(C#N)c1ccc(F)cc1,CC([NH-])(C#N)c1ccc(F)cc1,47.3
CC([NH])(C#N)c1ccc([N+](=O)[O-])cc1,CC([NH-])(C#N)c1ccc([N+](=O)[O-])cc1,55.0
CC([NH])(C#N)c1cccs1,CC([NH-])(C#N)c1cccs1,47.2